**Geometry, computed (isolated molecules, Å, at the energy minimum)**

32
C9H15FN4OS2
O 0.13 -0.38 0.80
C -0.85 1.04 -1.72
H 0.07 -1.94 -2.95
H 0.96 -0.70 2.68
N 2.82 -2.33 1.90
C 2.15 -1.52 1.11
N 3.23 -2.72 -0.52
H 1.91 -1.18 -1.07
C -0.60 -1.30 -2.38
S 3.70 -3.30 0.93
H -0.71 3.19 -1.57
N 0.05 -0.02 -2.15
H 1.78 0.50 1.66
C 1.25 -0.46 1.66
S 0.57 2.25 0.24
H -0.80 -1.79 -1.43
H -0.38 1.41 2.82
H -1.52 -0.75 2.62
N -2.05 0.09 2.46
C -1.18 1.19 2.09
H -1.65 1.22 -2.45
C -1.54 0.73 -0.39
H -1.54 -1.21 -2.93
H 0.77 2.41 -2.15
C 2.38 -1.74 -0.27
C -0.53 0.88 0.75
F -2.53 1.69 -0.24
H -2.01 -0.25 -0.34
H 0.49 0.29 -3.01
H -2.54 0.30 3.32
H -1.77 2.10 1.98
C -0.07 2.32 -1.47

Structure: CN[C@@H]1CS[C@](CN)(OCc2cnsn2)[C@H]1F

17
C6H9BrO
H -3.14 0.07 -0.96
H 2.47 2.02 -1.84
C -0.45 -1.55 0.56
H 1.75 0.31 -1.81
H 1.67 2.40 0.44
Br 1.74 0.15 2.43
H -2.64 -1.70 0.62
C 1.93 1.25 -1.31
O 0.56 -0.70 0.03
C -2.12 -0.17 -0.71
C 0.72 0.47 0.71
H -0.36 -1.58 1.65
C -1.84 -1.14 0.16
H -1.34 0.40 -1.19
C 1.49 1.47 -0.07
H -0.21 0.86 1.10
H -0.23 -2.55 0.18

Structure: C=CCO[C@@H](Br)C=C

11
C3HClF3N3
C 0.52 -1.22 -0.55
H 0.03 -1.76 -1.34
F -1.77 -0.04 -1.36
F -0.89 1.86 -0.84
F -2.00 0.76 0.62
N 1.62 -1.55 0.04
N 1.90 -0.58 1.00
C 0.94 0.29 0.94
C -1.17 0.64 -0.40
Cl 0.79 1.67 1.90
N 0.02 -0.05 -0.02

Structure: FC(F)(F)n1cnnc1Cl

37
C12H24O
H 1.59 0.39 -1.08
C -2.14 -1.06 1.63
H -2.77 -2.62 -0.51
H -2.19 -3.68 0.77
H 1.94 0.52 1.97
H 0.51 -1.54 2.07
H -1.22 -3.45 -0.69
H 3.21 2.35 -1.11
C -1.17 -1.78 0.71
H 0.15 -1.41 -0.93
C 1.68 1.97 0.37
H -1.58 1.21 -2.94
C 2.55 2.91 -0.45
C -0.58 -0.84 -0.35
H -3.02 -0.70 1.09
H 0.56 2.32 -2.21
H -2.49 -1.74 2.41
H 0.96 2.56 0.94
C 2.55 1.18 1.34
C 0.88 1.03 -0.52
C -1.59 -0.23 -1.32
H 3.17 3.52 0.20
H 3.11 1.85 1.99
C -0.03 1.73 -1.52
O 0.11 0.20 0.34
H 1.95 3.59 -1.07
C -0.01 -2.34 1.54
C -0.86 0.71 -2.28
C -1.88 -2.95 0.02
H -2.10 -1.01 -1.87
H -0.20 0.12 -2.93
H -0.68 2.41 -0.96
H -1.66 -0.20 2.11
H -2.33 0.33 -0.75
H -0.39 -3.06 2.28
H 0.71 -2.86 0.91
H 3.26 0.56 0.80

Structure: CC(C)[C@@H]1CCC[C@H](C(C)(C)C)O1

40
C17H20N2O
H 2.76 -0.82 1.79
C -1.40 0.15 -1.86
H 3.98 1.70 2.03
H -2.50 1.84 -1.07
C 1.38 1.90 0.16
C 0.42 -1.27 0.26
H -2.02 0.26 -2.75
H -0.38 0.03 -2.22
C 3.11 1.08 1.81
C -0.94 -1.44 0.08
H -3.35 -3.11 0.39
C 3.40 0.97 -0.69
H -1.63 -2.69 3.16
H 2.33 1.34 2.52
H -3.99 -1.40 -1.22
H -1.73 -1.96 -1.82
H 1.05 -0.87 -0.52
H -0.57 2.71 -2.49
O 3.53 -0.26 1.98
C -1.09 -2.29 2.32
H 4.37 0.51 -0.55
H -3.44 -0.12 -0.14
C -0.48 2.49 -1.43
H -1.33 1.17 0.04
H -3.84 -1.83 1.50
N 1.03 -1.56 1.42
C 0.93 2.03 -1.16
C -3.15 -2.08 0.70
C -1.71 -1.97 1.12
C -1.81 -1.13 -1.12
H -0.68 3.41 -0.88
N 1.67 1.67 -2.21
C 2.63 1.34 0.41
C -3.22 -1.12 -0.50
C 2.89 1.16 -1.96
C -1.50 1.42 -1.01
H 3.47 0.89 -2.83
C 0.28 -2.05 2.42
H 0.81 -2.26 3.34
H 0.74 2.19 0.98

Structure: OCc1ccnc(CCC[C@@H]2CCc3ccncc32)c1

21
C7H12O2
C 0.38 -0.40 -0.69
H -1.95 -1.46 -0.99
C -0.27 2.04 2.02
H -1.17 -0.32 0.78
H 2.35 -2.00 -1.83
H -0.96 3.44 0.47
H 0.75 2.42 2.13
H -0.25 0.96 2.20
H -1.53 1.90 -1.24
H -0.87 2.50 2.81
C -0.82 2.39 0.67
O -2.01 -0.50 -1.09
H 0.55 -0.07 -1.72
C -1.15 1.53 -0.30
H 2.63 -2.06 -0.10
H 1.97 -3.49 -0.92
C 0.58 -1.90 -0.63
C 1.97 -2.41 -0.89
H 1.15 0.08 -0.08
O -0.34 -2.66 -0.39
C -1.01 0.04 -0.24

Structure: C/C=C\[C@@H](O)CC(C)=O